# Computed electron affinities of radicals (isolated molecules, 298.15 K, machine-learned potential, ±0.5 kcal/mol)

{"radical": "[O]N1CCC(F)CC1=O", "anion": "O=C1CC(F)CCN1[O-]", "electron_affinity_kcal_per_mol": 40.4}
{"radical": "O=C1[CH]C(F)CCN1O", "anion": "O=C1[CH-]C(F)CCN1O", "electron_affinity_kcal_per_mol": 55.7}
{"radical": "[C]#CCN=CCSC", "anion": "[C-]#CCN=CCSC", "electron_affinity_kcal_per_mol": 74.1}